**Enthalpies of homolysis (computed, isolated molecules, 298.15 K, ±2 kJ/mol)**

CC(=O)NCC(=O)OCS(C)(=O)=O

bond	radicals formed	enthalpy of homolysis (kJ/mol)
C-C	methyl radical ([CH3]) + CS(=O)(=O)COC(=O)CN[C]=O	386.1
C-N	acetyl radical (C[C]=O) + CS(=O)(=O)COC(=O)C[NH]	415.9
C-N	CC([NH])=O + [CH2]C(=O)OCS(C)(=O)=O	393.2
C-C	[CH2]NC(C)=O + CS(=O)(=O)CO[C]=O	379.7
C-O	CC(=O)NC[C]=O + CS(=O)(=O)C[O]	431.5
C-O	CC(=O)NCC([O])=O + [CH2]S(C)(=O)=O	383.1
C-S	[CH2]OC(=O)CNC(C)=O + C[S](=O)=O	289.7
C-S	CC(=O)NCC(=O)OC[S](=O)=O + methyl radical ([CH3])	311.1
C-H	[CH2]C(=O)NCC(=O)OCS(C)(=O)=O + hydrogen atom ([H])	424.5
N-H	CC(=O)[N]CC(=O)OCS(C)(=O)=O + hydrogen atom ([H])	457.9
C-H	CC(=O)N[CH]C(=O)OCS(C)(=O)=O + hydrogen atom ([H])	360.1
C-H	CC(=O)NCC(=O)O[CH]S(C)(=O)=O + hydrogen atom ([H])	429.6
C-H	[CH2]S(=O)(=O)COC(=O)CNC(C)=O + hydrogen atom ([H])	438.7

CC(=O)NCC(=O)OC[N+](=O)[O-]

bond	radicals formed	enthalpy of homolysis (kJ/mol)
C-C	methyl radical ([CH3]) + O=[C]NCC(=O)OC[N+](=O)[O-]	376.3
C-N	acetyl radical (C[C]=O) + [NH]CC(=O)OC[N+](=O)[O-]	405.2
C-N	CC([NH])=O + [CH2]C(=O)OC[N+](=O)[O-]	382.4
C-C	[CH2]NC(C)=O + O=[C]OC[N+](=O)[O-]	378.0
C-O	CC(=O)NC[C]=O + [O]C[N+](=O)[O-]	418.0
C-O	CC(=O)NCC([O])=O + [CH2][N+](=O)[O-]	372.3
C-H	[CH2]C(=O)NCC(=O)OC[N+](=O)[O-] + hydrogen atom ([H])	412.8
N-H	CC(=O)[N]CC(=O)OC[N+](=O)[O-] + hydrogen atom ([H])	455.8
C-H	CC(=O)N[CH]C(=O)OC[N+](=O)[O-] + hydrogen atom ([H])	348.6
C-H	CC(=O)NCC(=O)O[CH][N+](=O)[O-] + hydrogen atom ([H])	413.8
C-N	[CH2]OC(=O)CNC(C)=O + O=[N+][O-]	244.8

CC(=O)NCOC(=O)CBr

bond	radicals formed	enthalpy of homolysis (kJ/mol)
C-C	methyl radical ([CH3]) + O=[C]NCOC(=O)CBr	374.7
C-N	acetyl radical (C[C]=O) + [NH]COC(=O)CBr	413.2
C-N	CC([NH])=O + [CH2]OC(=O)CBr	415.2
C-O	[CH2]NC(C)=O + [O]C(=O)CBr	364.6
C-O	CC(=O)NC[O] + O=[C]CBr	412.8
C-C	CC(=O)NCO[C]=O + [CH2]Br	375.3
C-Br	[CH2]C(=O)OCNC(C)=O + bromine atom ([Br])	262.4
C-H	[CH2]C(=O)NCOC(=O)CBr + hydrogen atom ([H])	411.8
N-H	CC(=O)[N]COC(=O)CBr + hydrogen atom ([H])	464.5
C-H	CC(=O)N[CH]OC(=O)CBr + hydrogen atom ([H])	415.9
C-H	CC(=O)NCOC(=O)[CH]Br + hydrogen atom ([H])	388.5

CC(=O)NCOC(=O)CC#N

bond	radicals formed	enthalpy of homolysis (kJ/mol)
C-C	methyl radical ([CH3]) + N#CCC(=O)OCN[C]=O	376.2
C-N	acetyl radical (C[C]=O) + N#CCC(=O)OC[NH]	411.5
C-N	CC([NH])=O + [CH2]OC(=O)CC#N	417.2
C-O	[CH2]NC(C)=O + N#CCC([O])=O	371.7
C-O	CC(=O)NC[O] + N#CC[C]=O	425.6
C-C	CC(=O)NCO[C]=O + [CH2]C#N	348.4
C-C	[CH2]C(=O)OCNC(C)=O + [C]#N	471.5
C-H	[CH2]C(=O)NCOC(=O)CC#N + hydrogen atom ([H])	414.3
N-H	CC(=O)[N]COC(=O)CC#N + hydrogen atom ([H])	463.6
C-H	CC(=O)N[CH]OC(=O)CC#N + hydrogen atom ([H])	413.9
C-H	CC(=O)NCOC(=O)[CH]C#N + hydrogen atom ([H])	381.5